Electron affinities of radicals, computed (gas phase, 298.15 K, ±0.4 kcal/mol):

radical: anion | electron affinity (kcal/mol)
O=[N+]([O-])CCC[S]: O=[N+]([O-])CCC[S-] | 58.7